Electron affinities of radicals (calculated, isolated molecules, 298.15 K, machine-learned potential, ±0.019 eV)

| radical | anion | electron affinity (eV) |
| --- | --- | --- |
| C=NC(=O)[CH]OC(F)(F)F | C=NC(=O)[CH-]OC(F)(F)F | 2.487 |
| C=NOC(=O)[CH]O | C=NOC(=O)[CH-]O | 1.419 |
| C=NOC(=O)C[O] | C=NOC(=O)C[O-] | 2.366 |
| [C]#CCCOC=CCl | [C-]#CCCOC=CCl | 3.216 |
| [C]#CCCS | [C-]#CCCS | 3.198 |
| C#CCC[S] | C#CCC[S-] | 2.234 |
| N[N]c1cc[nH]c1 | N[N-]c1cc[nH]c1 | 0.432 |
| NNC1=C[N]C=C1 | NNc1cc[n-]c1 | 1.873 |
| C=NOC(=O)[CH]C=O | C=NOC(=O)[CH-]C=O | 3.034 |